Vibrations, calculated (isolated molecules, harmonic)

C(/C=C/[C@@H]1CC[C@@H]2CSCC[C@H]21)=C\c1ncco1, C15H19NOS

Harmonic vibrations (cm^-1): 20, 30, 34, 68, 68, 100, 155, 166, 179, 200, 225, 254, 280, 318, 349, 359, 368, 412, 462, 479, 496, 531, 598, 620, 647, 685, 731, 758, 762, 781, 792, 810, 834, 869, 875, 890, 893, 929, 944, 948, 962, 964, 999, 1019, 1025, 1050, 1060, 1078, 1101, 1108, 1130, 1135, 1141, 1147, 1164, 1165, 1180, 1198, 1223, 1247, 1258, 1262, 1279, 1292, 1298, 1309, 1315, 1316, 1322, 1331, 1333, 1344, 1357, 1387, 1396, 1405, 1410, 1469, 1474, 1486, 1493, 1513, 1546, 1578, 1680, 1699, 2963, 3011, 3020, 3026, 3030, 3037, 3039, 3058, 3070, 3092, 3097, 3106, 3112, 3116, 3144, 3166, 3197, 3275, 3306
Zero-point energy: 822 kJ/mol
Entropy at 298.15 K (vibrations below 60 cm^-1 counted as 60): 549.8 J/(mol K)
Rotational constants (GHz): 1.000, 0.112, 0.105

C(C[C@@H]1CC[C@@H]2CCC[C@@H]2CCN1)C[C@@H]1C[C@@H]2CCCC[C@@H]2CO1, C22H39NO

Harmonic vibrations (cm^-1): 9, 15, 30, 54, 78, 86, 104, 135, 147, 165, 174, 184, 214, 228, 242, 264, 290, 294, 297, 315, 334, 338, 348, 370, 382, 387, 418, 442, 459, 480, 511, 534, 553, 567, 594, 602, 633, 662, 696, 721, 739, 780, 787, 793, 806, 830, 836, 845, 854, 863, 870, 893, 908, 912, 919, 928, 932, 953, 958, 972, 983, 990, 1010, 1013, 1020, 1030, 1039, 1045, 1060, 1070, 1072, 1076, 1087, 1099, 1111, 1114, 1116, 1123, 1138, 1144, 1161, 1173, 1179, 1187, 1192, 1207, 1219, 1222, 1230, 1240, 1251, 1258, 1263, 1271, 1278, 1295, 1297, 1300, 1304, 1308, 1316, 1320, 1323, 1330, 1333, 1340, 1347, 1352, 1354, 1360, 1370, 1371, 1374, 1377, 1381, 1387, 1388, 1390, 1392, 1400, 1406, 1414, 1415, 1416, 1418, 1428, 1430, 1477, 1480, 1487, 1488, 1490, 1491, 1493, 1496, 1498, 1502, 1505, 1507, 1510, 1519, 1519, 1521, 1526, 2916, 2939, 2989, 2994, 3004, 3007, 3015, 3016, 3016, 3025, 3026, 3028, 3030, 3031, 3031, 3032, 3038, 3042, 3052, 3053, 3055, 3058, 3061, 3062, 3064, 3071, 3073, 3075, 3076, 3080, 3083, 3085, 3086, 3088, 3098, 3099, 3102, 3120, 3527
Zero-point energy: 1548 kJ/mol
Entropy at 298.15 K (vibrations below 60 cm^-1 counted as 60): 645.3 J/(mol K)
Rotational constants (GHz): 0.482, 0.096, 0.092

C(C[C@@H]1CC[C@@H]2CCC[C@@H]2CCN1)C[C@H]1C[C@H]2CCCC[C@H]2CO1, C22H39NO

Harmonic vibrations (cm^-1): 16, 18, 35, 50, 74, 99, 108, 116, 127, 142, 166, 169, 198, 223, 240, 248, 264, 278, 307, 317, 331, 343, 355, 370, 387, 396, 426, 448, 460, 468, 497, 510, 562, 579, 585, 623, 640, 658, 678, 681, 730, 736, 776, 785, 813, 829, 844, 851, 860, 868, 877, 884, 900, 906, 917, 921, 938, 958, 976, 977, 992, 997, 1000, 1013, 1026, 1039, 1049, 1052, 1054, 1064, 1074, 1083, 1089, 1101, 1104, 1113, 1117, 1125, 1135, 1147, 1150, 1166, 1175, 1185, 1196, 1200, 1212, 1226, 1229, 1238, 1243, 1252, 1270, 1273, 1276, 1280, 1282, 1288, 1296, 1303, 1309, 1317, 1322, 1327, 1329, 1336, 1343, 1347, 1350, 1363, 1365, 1372, 1376, 1378, 1378, 1382, 1385, 1391, 1393, 1402, 1403, 1410, 1411, 1415, 1422, 1425, 1427, 1473, 1482, 1484, 1487, 1489, 1492, 1494, 1495, 1496, 1497, 1499, 1501, 1503, 1509, 1511, 1522, 1535, 2939, 2972, 2982, 2992, 3002, 3004, 3007, 3012, 3016, 3017, 3018, 3022, 3024, 3027, 3031, 3033, 3033, 3035, 3038, 3041, 3045, 3054, 3058, 3060, 3064, 3064, 3070, 3072, 3075, 3077, 3079, 3084, 3085, 3086, 3092, 3096, 3112, 3121, 3547
Zero-point energy: 1545 kJ/mol
Entropy at 298.15 K (vibrations below 60 cm^-1 counted as 60): 651.6 J/(mol K)
Rotational constants (GHz): 0.764, 0.070, 0.069

C(C[C@@H]1CC[C@@H]2CCC[C@H]2CCN1)C[C@@H]1C[C@@H]2CCCC[C@@H]2CO1, C22H39NO

Harmonic vibrations (cm^-1): 13, 15, 27, 43, 58, 89, 102, 118, 125, 145, 160, 179, 195, 206, 216, 238, 260, 264, 269, 290, 325, 345, 351, 370, 388, 413, 433, 456, 491, 493, 500, 506, 531, 538, 544, 572, 596, 626, 637, 703, 743, 760, 763, 778, 807, 822, 836, 851, 859, 872, 882, 899, 914, 923, 935, 942, 951, 961, 962, 992, 1007, 1009, 1022, 1025, 1026, 1037, 1043, 1055, 1065, 1069, 1072, 1082, 1093, 1108, 1109, 1120, 1131, 1133, 1138, 1146, 1146, 1152, 1163, 1181, 1186, 1198, 1208, 1215, 1230, 1246, 1254, 1262, 1267, 1267, 1280, 1284, 1289, 1296, 1301, 1308, 1313, 1317, 1320, 1323, 1331, 1336, 1342, 1345, 1349, 1354, 1356, 1364, 1370, 1376, 1382, 1385, 1385, 1390, 1394, 1396, 1397, 1399, 1404, 1408, 1411, 1416, 1418, 1476, 1476, 1478, 1486, 1486, 1489, 1491, 1493, 1496, 1496, 1501, 1506, 1509, 1511, 1513, 1515, 1521, 2981, 3000, 3002, 3004, 3006, 3007, 3009, 3010, 3013, 3015, 3016, 3017, 3022, 3023, 3027, 3030, 3030, 3036, 3038, 3041, 3042, 3042, 3045, 3050, 3051, 3058, 3062, 3069, 3071, 3073, 3075, 3078, 3079, 3084, 3090, 3093, 3097, 3099, 3566
Zero-point energy: 1544 kJ/mol
Entropy at 298.15 K (vibrations below 60 cm^-1 counted as 60): 659.3 J/(mol K)
Rotational constants (GHz): 0.969, 0.059, 0.058

C(C[C@@H]1CC[C@@H]2CCCC[C@@H]2C1)C[C@@H]1CSCO1, C16H28OS

Harmonic vibrations (cm^-1): 18, 24, 46, 66, 89, 107, 147, 162, 183, 198, 238, 248, 259, 327, 332, 352, 370, 377, 410, 438, 462, 469, 506, 522, 542, 599, 623, 642, 736, 755, 771, 773, 811, 829, 855, 858, 867, 890, 901, 905, 915, 944, 959, 972, 985, 991, 1005, 1012, 1020, 1035, 1042, 1063, 1087, 1094, 1098, 1108, 1111, 1124, 1132, 1146, 1161, 1177, 1195, 1202, 1214, 1230, 1255, 1256, 1264, 1273, 1290, 1294, 1300, 1306, 1315, 1323, 1330, 1336, 1348, 1355, 1367, 1374, 1376, 1380, 1384, 1388, 1392, 1395, 1402, 1409, 1415, 1417, 1483, 1485, 1488, 1490, 1492, 1494, 1495, 1497, 1504, 1506, 1512, 1526, 2974, 2988, 2996, 3010, 3014, 3015, 3015, 3017, 3018, 3022, 3027, 3029, 3033, 3036, 3055, 3058, 3059, 3062, 3065, 3068, 3072, 3073, 3074, 3079, 3081, 3089, 3134, 3137
Zero-point energy: 1106 kJ/mol
Entropy at 298.15 K (vibrations below 60 cm^-1 counted as 60): 558.9 J/(mol K)
Rotational constants (GHz): 0.721, 0.154, 0.137

C(C[C@@H]1CC[C@H]2CCCC[C@@H]2C1)C[C@@H]1CSCO1, C16H28OS

Harmonic vibrations (cm^-1): 19, 22, 40, 70, 79, 97, 109, 140, 150, 179, 230, 237, 257, 266, 322, 330, 351, 384, 417, 431, 461, 474, 496, 506, 520, 527, 592, 618, 734, 744, 750, 778, 806, 836, 848, 872, 878, 885, 900, 916, 928, 932, 952, 972, 992, 1010, 1024, 1029, 1037, 1062, 1073, 1085, 1092, 1102, 1114, 1116, 1124, 1138, 1151, 1162, 1168, 1176, 1181, 1205, 1225, 1234, 1243, 1260, 1268, 1277, 1289, 1300, 1308, 1311, 1321, 1323, 1326, 1335, 1343, 1354, 1371, 1373, 1375, 1376, 1381, 1389, 1391, 1398, 1401, 1406, 1412, 1418, 1480, 1485, 1488, 1489, 1492, 1494, 1496, 1500, 1505, 1510, 1515, 1517, 2975, 2977, 2984, 2992, 2999, 3004, 3007, 3012, 3022, 3023, 3025, 3028, 3031, 3034, 3036, 3048, 3051, 3057, 3061, 3063, 3064, 3065, 3066, 3084, 3087, 3093, 3132, 3141
Zero-point energy: 1104 kJ/mol
Entropy at 298.15 K (vibrations below 60 cm^-1 counted as 60): 571.3 J/(mol K)
Rotational constants (GHz): 0.837, 0.124, 0.116